**Geometry (computed, isolated molecules, Å, at the energy minimum)**

22
C9H9F3O
C -0.516 -0.995 -0.001
C 1.572 -0.939 -2.455
F -2.504 1.283 3.169
H 2.388 -1.422 -2.989
F -3.712 1.245 1.391
C -1.395 0.939 1.123
C -1.561 -0.361 0.654
H 1.498 0.098 -2.777
C 0.856 0.957 0.291
H 2.753 -0.498 -0.724
H 2.088 -2.469 0.304
H -2.505 -0.867 0.793
F -2.441 2.938 1.797
C -2.514 1.604 1.867
H 1.799 1.470 0.152
H -0.637 -2.004 -0.369
H -0.062 2.608 1.316
O 1.925 -2.391 -0.639
H 0.641 -1.448 -2.699
C 1.815 -1.010 -0.960
C 0.700 -0.339 -0.192
C -0.187 1.600 0.947
SMILES: C[C@H](O)c1ccc(C(F)(F)F)cc1

23
C7H10F3NO2
C 0.972 -1.372 1.480
C 0.980 0.529 -0.893
H -0.276 -2.440 2.832
C 0.404 -1.590 2.849
H 1.162 -1.641 -1.045
H -2.071 0.889 -2.061
O -0.009 -1.136 0.583
C -0.819 -0.853 -1.615
N -0.205 1.362 -1.189
H 1.688 0.587 -1.719
H 1.211 -1.770 3.549
C -0.348 2.488 -0.388
H -1.947 0.476 -0.340
H -0.168 -0.714 3.148
F 0.732 3.267 -0.462
H 1.488 0.846 0.014
F -0.519 2.221 0.934
O 2.140 -1.395 1.189
H -1.494 -1.674 -1.390
C -1.407 0.512 -1.289
F -1.415 3.196 -0.758
C 0.435 -0.886 -0.763
H -0.535 -0.901 -2.666
SMILES: CC(=O)O[C@H]1CCN(C(F)(F)F)C1

16
C2H9N3SSi
N 0.547 -2.816 -0.325
H -0.444 -2.646 -0.439
Si -1.581 2.452 0.545
H -1.220 3.500 1.524
H 1.726 -0.163 0.671
H -1.765 3.067 -0.775
H 0.726 -3.016 0.650
S -1.322 -0.088 -1.180
H -2.790 1.757 1.000
H 2.351 -1.872 -0.705
H 0.627 1.667 1.194
C 1.285 -1.668 -0.772
N 1.062 -0.421 -0.040
N -0.164 1.422 0.618
C -0.065 0.306 -0.154
H 1.027 -1.480 -1.811
SMILES: NCNC(=S)N[SiH3]